## Calculated proton affinities (gas phase, 298.15 K, machine-learned potential, ±0.02 eV)

### CSc1ccoc1

ion formed: atom, proton affinity (eV)
C[SH+]c1ccoc1: S, 8.513

### CSc1cocc1-c1ccccc1

C[SH+]c1cocc1-c1ccccc1: S, 8.781

### CSc1cocc1Br

C[SH+]c1cocc1Br: S, 8.531

### CSc1cocc1C#N

CSc1cocc1C#[NH+]: N, 8.381
C[SH+]c1cocc1C#N: S, 8.272